Deprotonation enthalpies of COc1ccncc1S(C)(=O)=O, computed (isolated molecules, 298.15 K, from a machine-learned potential, ±2 kJ/mol)

ion formed	atom	deprotonation enthalpy (kJ/mol)
[CH2-]S(=O)(=O)c1cnccc1OC	C	1512.5